## Calculated bonds broken and formed (isolated molecules, 298.15 K, bond dissociation enthalpies in kcal/mol, ±0.6 kcal/mol)

NC(=O)c1cc(CO)ccn1 + water, O -> hydroxylamine, NO + O=Cc1cc(CO)ccn1: ΔH 66.8 kcal/mol
  broken: N-C in NC(=O)c1cc(CO)ccn1 105.2, O-H in water, O 118.6
  formed: N-O in hydroxylamine, NO 63.6, C-H in O=Cc1cc(CO)ccn1 93.4

CC(C)c1coc(Cc2ccccc2)n1 + methane, C -> Cc1coc(Cc2ccccc2)n1 + propane, CCC: ΔH 4.4 kcal/mol
  broken: C-C in CC(C)c1coc(Cc2ccccc2)n1 109.7, C-H in methane, C 104.7
  formed: C-C in Cc1coc(Cc2ccccc2)n1 111.6, C-H in propane, CCC 98.4

CC(C)(C)c1nc2ccc(C3CC3)cc2[nH]1 + chloromethane, CCl -> methane, C + CC(C)(CCl)c1nc2ccc(C3CC3)cc2[nH]1: ΔH -5.1 kcal/mol
  broken: H-C in CC(C)(C)c1nc2ccc(C3CC3)cc2[nH]1 101.8, C-Cl in chloromethane, CCl 83.6
  formed: H-C in methane, C 104.7, C-Cl in CC(C)(CCl)c1nc2ccc(C3CC3)cc2[nH]1 85.8

CC(C)(C)CC(=O)NCC(=O)O + ammonia, N -> CC(C)(C)CC(=O)NCN + formic acid, O=CO: ΔH 12.2 kcal/mol
  broken: C-C in CC(C)(C)CC(=O)NCC(=O)O 86.2, N-H in ammonia, N 107.2
  formed: C-N in CC(C)(C)CC(=O)NCN 82.8, C-H in formic acid, O=CO 98.4